# Conformers (calculated, isolated molecules, atoms numbered as in the SMILES, hydrogens last, from a machine-learned potential, ±0.4 kJ/mol)

## CC(C)(C)CC[C@@H](Br)[Si](C)(C)C

conformer  shape                                                                     ΔE (kJ/mol)
1          C1-C2-C5-C6 64°; C2-C5-C6-C7 -177°; C5-C6-C7-Br8 66°; C6-C7-Si9-C10 61°   0.0
2          C1-C2-C5-C6 58°; C2-C5-C6-C7 173°; C5-C6-C7-Br8 -69°; C6-C7-Si9-C10 -77°  2.8
3          C1-C2-C5-C6 68°; C2-C5-C6-C7 94°; C5-C6-C7-Br8 69°; C6-C7-Si9-C10 -178°   6.8

## CC(C)(C)CC[C@@H](Br)c1ccc(C(F)(F)F)cc1

conformer  shape                                                                                              ΔE (kJ/mol)
1          C1-C2-C5-C6 -180°; C2-C5-C6-C7 179°; C5-C6-C7-Br8 176°; C6-C7-C9-C10 123°; C11-C12-C13-F14 -146°   0.0
2          C1-C2-C5-C6 -57°; C2-C5-C6-C7 -176°; C5-C6-C7-Br8 67°; C6-C7-C9-C10 128°; C11-C12-C13-F14 -145°    2.1
3          C1-C2-C5-C6 -57°; C2-C5-C6-C7 -175°; C5-C6-C7-Br8 -65°; C6-C7-C9-C10 84°; C11-C12-C13-F14 86°      5.7
4          C1-C2-C5-C6 68°; C2-C5-C6-C7 96°; C5-C6-C7-Br8 69°; C6-C7-C9-C10 127°; C11-C12-C13-F14 29°         8.8
5          C1-C2-C5-C6 -163°; C2-C5-C6-C7 -69°; C5-C6-C7-Br8 -179°; C6-C7-C9-C10 137°; C11-C12-C13-F14 -150°  9.7

## CC(C)(C)CC[C@@H](Cl)Br

conformer  shape                                                  ΔE (kJ/mol)
1          C1-C2-C5-C6 179°; C2-C5-C6-C7 177°; C5-C6-C7-Cl8 65°   0.0
2          C1-C2-C5-C6 64°; C2-C5-C6-C7 -176°; C5-C6-C7-Cl8 -59°  1.1
3          C1-C2-C5-C6 -57°; C2-C5-C6-C7 93°; C5-C6-C7-Cl8 65°    6.6
4          C1-C2-C5-C6 162°; C2-C5-C6-C7 65°; C5-C6-C7-Cl8 58°    8.6
5          C1-C2-C5-C6 42°; C2-C5-C6-C7 75°; C5-C6-C7-Cl8 -85°    21.8